Heats of reaction (calculated, gas phase, 298.15 K, ±0.6 kcal/mol)

reaction	type	ΔH (kcal/mol)	Gibbs energy of reaction (kcal/mol)	log10 K
C=CCC=C=CCC(C)=O + [H][H] (hydrogen) -> CCCC=C=CCC(C)=O	hydrogenation of the C=C bond	-30.6	-21.7	15.9
CC(C)CN=CCF + [H][H] (hydrogen) -> CC(C)CNCCF	hydrogenation of the C=N bond	-22.3	-13.3	9.8
C#Cc1cccnc1C1CC1 + C (methane) -> C#C (acetylene) + Cc1cccnc1C1CC1	exchange of groups with methane	8.5	8.5	-6.2
CC(=O)N(C)CCC(=O)O + CO (methanol) -> COC(=O)CCN(C)C(C)=O + O (water)	esterification with methanol	-5.2	-3.1	2.3
CN(C)CC=O + NO (hydroxylamine) -> CN(C)CC=NO + O (water)	oxime formation	-13.6	-12.0	8.8
C#CC1CCCC(c2ccccc2)O1 + ClCl (chlorine) -> C#CC1OC(c2ccccc2)CCC1Cl + Cl (hydrogen chloride)	chlorination of a saturated carbon	-29.9	-29.2	21.4